Molecules in contact (computed, isolated molecules, best geometry found, against the relaxed molecules far apart, ±0.1 kcal/mol)

pair: binding energy (kcal/mol), closest contact
- N#CCC#N with ethylene (C=C): 3.4, H···C 2.96 Å
- bromoethane (CCBr) with acetone (CC(C)=O): 5.0, H···O 2.44 Å
- CO/C=N/N with ethanol (CCO): 7.1, N···H 1.91 Å
- O[C@@H](Cl)CCCl with toluene (Cc1ccccc1): 7.2, H···C 2.42 Å